# Conformers, computed (isolated molecules, atoms numbered as in the SMILES, hydrogens last, ±0.1 kcal/mol)

## C[Si](C)(C)C[C@@]1(S)CCC[C@@H](S)C1

| conformer | shape | relative energy (kcal/mol) |
| --- | --- | --- |
| 1 | C1-Si2-C5-C6 50°; Si2-C5-C6-S7 -69°; C5-C6-S7-H25 -57°; C10-C11-S12-H33 62°; C5 on C6 equatorial; S7 on C6 axial; S12 on C11 equatorial | 0.00 |
| 2 | C1-Si2-C5-C6 -50°; Si2-C5-C6-S7 69°; C5-C6-S7-H25 60°; C10-C11-S12-H33 62°; C5 on C6 equatorial; S7 on C6 axial; S12 on C11 equatorial | 0.09 |
| 3 | C1-Si2-C5-C6 -164°; Si2-C5-C6-S7 -168°; C5-C6-S7-H25 -178°; C10-C11-S12-H33 62°; C5 on C6 equatorial; S7 on C6 axial; S12 on C11 equatorial | 0.29 |
| 4 | C1-Si2-C5-C6 -57°; Si2-C5-C6-S7 -60°; C5-C6-S7-H25 -175°; C10-C11-S12-H33 -180°; C5 on C6 equatorial; S7 on C6 axial; S12 on C11 equatorial | 0.45 |
| 5 | C1-Si2-C5-C6 -165°; Si2-C5-C6-S7 -165°; C5-C6-S7-H25 -50°; C10-C11-S12-H33 -62°; C5 on C6 equatorial; S7 on C6 axial; S12 on C11 equatorial | 0.47 |

## C[Si](C)(C)C[C@@]1(S)CCC[C@H](S)C1

| conformer | shape | relative energy (kcal/mol) |
| --- | --- | --- |
| 1 | C1-Si2-C5-C6 77°; Si2-C5-C6-S7 73°; C5-C6-S7-H25 176°; C10-C11-S12-H33 60°; C5 on C6 axial; S7 on C6 equatorial; S12 on C11 equatorial | 0.00 |
| 2 | C1-Si2-C5-C6 -165°; Si2-C5-C6-S7 77°; C5-C6-S7-H25 -64°; C10-C11-S12-H33 -66°; C5 on C6 axial; S7 on C6 equatorial; S12 on C11 equatorial | 0.07 |
| 3 | C1-Si2-C5-C6 -167°; Si2-C5-C6-S7 76°; C5-C6-S7-H25 -65°; C10-C11-S12-H33 178°; C5 on C6 axial; S7 on C6 equatorial; S12 on C11 equatorial | 0.66 |
| 4 | C1-Si2-C5-C6 47°; Si2-C5-C6-S7 -69°; C5-C6-S7-H25 -59°; C10-C11-S12-H33 180°; C5 on C6 axial; S7 on C6 equatorial; S12 on C11 equatorial | 1.00 |
| 5 | C1-Si2-C5-C6 -75°; Si2-C5-C6-S7 -69°; C5-C6-S7-H25 -163°; C10-C11-S12-H33 -174°; C5 on C6 equatorial; S7 on C6 axial; S12 on C11 axial | 3.10 |

## C[Si](C)(C)C[C@@]12C[C@@H](O)[C@@H]3CCC[C@@]31CCCN2

| conformer | shape | relative energy (kcal/mol) |
| --- | --- | --- |
| 1 | C1-Si2-C5-C6 158°; Si2-C5-C6-C7 63°; C7-C8-O9-H33 -62°; C5 on C6 axial; C7 on C6 equatorial; C13 on C14 axial; C10 on C14 equatorial | 0.00 |
| 2 | C1-Si2-C5-C6 -180°; Si2-C5-C6-C7 70°; C7-C8-O9-H33 -70°; C5 on C6 axial; C7 on C6 equatorial; C13 on C14 axial; C10 on C14 equatorial | 0.46 |
| 3 | C1-Si2-C5-C6 -73°; Si2-C5-C6-C7 69°; C7-C8-O9-H33 -180°; C5 on C6 axial; C7 on C6 equatorial; C13 on C14 axial; C10 on C14 equatorial | 1.67 |
| 4 | C1-Si2-C5-C6 -44°; Si2-C5-C6-C7 76°; C7-C8-O9-H33 69°; C5 on C6 axial; C7 on C6 equatorial; C13 on C14 axial; C10 on C14 equatorial | 2.69 |
| 5 | C1-Si2-C5-C6 -165°; Si2-C5-C6-C7 82°; C7-C8-O9-H33 -179° | 4.65 |

## C[Si](C)(C)C[C@@]12C[C@@H](O)[C@@H]3CCC[C@]31CCCN2

| conformer | shape | relative energy (kcal/mol) |
| --- | --- | --- |
| 1 | C1-Si2-C5-C6 79°; Si2-C5-C6-C7 76°; C7-C8-O9-H33 -178°; C5 on C6 equatorial; C7 on C6 axial; C13 on C14 axial; C10 on C14 equatorial | 0.00 |
| 2 | C1-Si2-C5-C6 -164°; Si2-C5-C6-C7 76°; C7-C8-O9-H33 63°; C5 on C6 equatorial; C7 on C6 axial; C13 on C14 axial; C10 on C14 equatorial | 0.57 |
| 3 | C1-Si2-C5-C6 83°; Si2-C5-C6-C7 75°; C7-C8-O9-H33 -70° | 2.37 |
| 4 | C1-Si2-C5-C6 163°; Si2-C5-C6-C7 158°; C7-C8-O9-H33 -68°; C5 on C6 equatorial; C7 on C6 axial; C13 on C14 axial; C10 on C14 equatorial | 3.53 |

## C[Si](C)(C)C[C@@]12C[C@H](O)[C@@H]3CCC[C@@]31CCCN2

| conformer | shape | relative energy (kcal/mol) |
| --- | --- | --- |
| 1 | C1-Si2-C5-C6 47°; Si2-C5-C6-C7 61°; C7-C8-O9-H33 166°; C5 on C6 axial; C7 on C6 equatorial; C13 on C14 axial; C10 on C14 equatorial | 0.00 |
| 2 | C1-Si2-C5-C6 -43°; Si2-C5-C6-C7 74°; C7-C8-O9-H33 167°; C5 on C6 axial; C7 on C6 equatorial; C13 on C14 axial; C10 on C14 equatorial | 0.30 |
| 3 | C1-Si2-C5-C6 80°; Si2-C5-C6-C7 87°; C7-C8-O9-H33 70° | 3.14 |
| 4 | C1-Si2-C5-C6 36°; Si2-C5-C6-C7 55°; C7-C8-O9-H33 166° | 4.07 |
| 5 | C1-Si2-C5-C6 166°; Si2-C5-C6-C7 -61°; C7-C8-O9-H33 170°; C5 on C6 axial; C7 on C6 equatorial; C13 on C14 axial; C10 on C14 equatorial | 5.13 |

## C[Si](C)(C)C[C@@]12CNC[C@@H](Oc3conn3)[C@]1(S(N)(=O)=O)OCO2

| conformer | shape | relative energy (kcal/mol) |
| --- | --- | --- |
| 1 | C1-Si2-C5-C6 74°; Si2-C5-C6-C7 89°; C9-C10-O11-C12 -117°; C10-O11-C12-C13 -134°; C10-C17-S18-N19 -58°; C5 on C6 axial; O24 on C6 equatorial; O11 on C10 axial; S18 on C17 equatorial; O22 on C17 axial | 0.00 |
| 2 | C1-Si2-C5-C6 155°; Si2-C5-C6-C7 53°; C9-C10-O11-C12 -117°; C10-O11-C12-C13 -136°; C10-C17-S18-N19 -53°; C5 on C6 axial; O24 on C6 equatorial; O11 on C10 axial; S18 on C17 equatorial; O22 on C17 axial | 0.61 |
| 3 | C1-Si2-C5-C6 39°; Si2-C5-C6-C7 55°; C9-C10-O11-C12 -74°; C10-O11-C12-C13 146°; C10-C17-S18-N19 -46°; C5 on C6 axial; O24 on C6 equatorial; O11 on C10 axial; S18 on C17 equatorial; O22 on C17 axial | 3.20 |
| 4 | C1-Si2-C5-C6 -85°; Si2-C5-C6-C7 53°; C9-C10-O11-C12 -74°; C10-O11-C12-C13 170°; C10-C17-S18-N19 75°; C5 on C6 axial; O24 on C6 equatorial; O11 on C10 axial; S18 on C17 equatorial; O22 on C17 axial | 4.53 |